## Computed effects of one substituent (gas phase, 298.15 K, ±0.5 kcal/mol)

### Bond dissociation enthalpy

{"substituent": "vinyl", "molecule": "C#CCC(C)(C)C=C", "product": "C#CC[C](C)C=C + [CH3]", "bond_dissociation_enthalpy_kcal_per_mol": 74.5}
{"substituent": "acetyl", "molecule": "C#CCC(C)(C)C(C)=O", "product": "C#CC[C](C)C(C)=O + [CH3]", "bond_dissociation_enthalpy_kcal_per_mol": 79.5}
{"substituent": "nitro", "molecule": "C#CCC(C)(C)[N+](=O)[O-]", "product": "C#CC[C](C)[N+](=O)[O-] + [CH3]", "bond_dissociation_enthalpy_kcal_per_mol": 85.8}
{"substituent": "H", "molecule": "C#CCC(C)C", "product": "C#CC[CH]C + [CH3]", "bond_dissociation_enthalpy_kcal_per_mol": 89.6}
{"substituent": "bromo", "molecule": "C#CCC(C)(C)Br", "product": "C#CC[C](C)Br + [CH3]", "bond_dissociation_enthalpy_kcal_per_mol": 89.9}

{"substituent": "H", "molecule": "CC(=O)OCS", "product": "CC([O])=O + [CH2]S", "bond_dissociation_enthalpy_kcal_per_mol": 82.8}
{"substituent": "4-methylphenyl", "molecule": "Cc1ccc(CC(=O)OCS)cc1", "product": "Cc1ccc(CC([O])=O)cc1 + [CH2]S", "bond_dissociation_enthalpy_kcal_per_mol": 83.0}
{"substituent": "methyl", "molecule": "CCC(=O)OCS", "product": "CCC([O])=O + [CH2]S", "bond_dissociation_enthalpy_kcal_per_mol": 83.3}
{"substituent": "acetyl", "molecule": "CC(=O)CC(=O)OCS", "product": "CC(=O)CC([O])=O + [CH2]S", "bond_dissociation_enthalpy_kcal_per_mol": 84.4}
{"substituent": "hydroxymethyl", "molecule": "O=C(CCO)OCS", "product": "[O]C(=O)CCO + [CH2]S", "bond_dissociation_enthalpy_kcal_per_mol": 84.8}

### Deprotonation enthalpy

{"substituent": "nitro", "molecule": "NCC1CCN([N+](=O)[O-])C(=O)C1", "product": "NCC1[CH-]C(=O)N([N+](=O)[O-])CC1", "deprotonation_enthalpy_kcal_per_mol": 351.6}
{"substituent": "methylsulfonyl", "molecule": "CS(=O)(=O)N1CCC(CN)CC1=O", "product": "CS(=O)(=O)N1CCC(CN)[CH-]C1=O", "deprotonation_enthalpy_kcal_per_mol": 353.5}
{"substituent": "methoxycarbonyl", "molecule": "COC(=O)N1CCC(CN)CC1=O", "product": "COC(=O)N1CCC(CN)[CH-]C1=O", "deprotonation_enthalpy_kcal_per_mol": 360.1}
{"substituent": "acetamido", "molecule": "CC(=O)NN1CCC(CN)CC1=O", "product": "CC(=O)NN1CCC(CN)[CH-]C1=O", "deprotonation_enthalpy_kcal_per_mol": 361.4}
{"substituent": "ethynyl", "molecule": "C#CN1CCC(CN)CC1=O", "product": "C#CN1CCC(CN)[CH-]C1=O", "deprotonation_enthalpy_kcal_per_mol": 361.9}